Computed electron affinities of radicals (isolated molecules, 298.15 K, ±2 kJ/mol):

radical: anion | electron affinity (kJ/mol)
[NH]c1ccc(CN(C=O)CCl)cc1: [NH-]c1ccc(CN(C=O)CCl)cc1 | 204.0
C=CCC=C[CH]C(=O)OC: C=CCC=C[CH-]C(=O)OC | 170.2
COC(=O)[CH]CCCCSC: COC(=O)[CH-]CCCCSC | 163.1
N#Cc1ncccc1C[O]: N#Cc1ncccc1C[O-] | 262.5
C=Cc1ccc([NH])cn1: C=Cc1ccc([NH-])cn1 | 191.5